**Calculated bond strengths (isolated molecules, 298.15 K, ±2 kJ/mol)**

CP(C)(=O)c1ccc(C(F)(F)F)cc1:

{"bond": "C-P", "radicals_formed": "[CH3] + C[P](=O)c1ccc(C(F)(F)F)cc1", "bond_dissociation_enthalpy_kj_per_mol": 358.4}
{"bond": "C-P", "radicals_formed": "C[P](C)=O + FC(F)(F)c1cc[c]cc1", "bond_dissociation_enthalpy_kj_per_mol": 405.1}
{"bond": "C-C", "radicals_formed": "CP(C)(=O)c1cc[c]cc1 + F[C](F)F", "bond_dissociation_enthalpy_kj_per_mol": 459.8}
{"bond": "C-F", "radicals_formed": "CP(C)(=O)c1ccc([C](F)F)cc1 + [F]", "bond_dissociation_enthalpy_kj_per_mol": 494.9}
{"bond": "C-H", "radicals_formed": "[CH2]P(C)(=O)c1ccc(C(F)(F)F)cc1 + [H]", "bond_dissociation_enthalpy_kj_per_mol": 430.5}
{"bond": "C-H", "radicals_formed": "CP(C)(=O)c1[c]cc(C(F)(F)F)cc1 + [H]", "bond_dissociation_enthalpy_kj_per_mol": 468.5}
{"bond": "C-H", "radicals_formed": "CP(C)(=O)c1c[c]c(C(F)(F)F)cc1 + [H]", "bond_dissociation_enthalpy_kj_per_mol": 477.7}

C=Cc1ccc2ccc(SC)cc2n1:

{"bond": "C-C", "radicals_formed": "[CH]=C + CSc1ccc2cc[c]nc2c1", "bond_dissociation_enthalpy_kj_per_mol": 465.9}
{"bond": "C-S", "radicals_formed": "C=Cc1ccc2cc[c]cc2n1 + C[S]", "bond_dissociation_enthalpy_kj_per_mol": 366.3}
{"bond": "C-S", "radicals_formed": "C=Cc1ccc2ccc([S])cc2n1 + [CH3]", "bond_dissociation_enthalpy_kj_per_mol": 286.9}
{"bond": "C-H", "radicals_formed": "[CH]=Cc1ccc2ccc(SC)cc2n1 + [H]", "bond_dissociation_enthalpy_kj_per_mol": 467.9}
{"bond": "C-H", "radicals_formed": "C=[C]c1ccc2ccc(SC)cc2n1 + [H]", "bond_dissociation_enthalpy_kj_per_mol": 440.6}
{"bond": "C-H", "radicals_formed": "C=Cc1[c]cc2ccc(SC)cc2n1 + [H]", "bond_dissociation_enthalpy_kj_per_mol": 470.0}
{"bond": "C-H", "radicals_formed": "C=Cc1c[c]c2ccc(SC)cc2n1 + [H]", "bond_dissociation_enthalpy_kj_per_mol": 470.3}
{"bond": "C-H", "radicals_formed": "C=Cc1ccc2[c]cc(SC)cc2n1 + [H]", "bond_dissociation_enthalpy_kj_per_mol": 471.9}
{"bond": "C-H", "radicals_formed": "C=Cc1ccc2c[c]c(SC)cc2n1 + [H]", "bond_dissociation_enthalpy_kj_per_mol": 475.5}
{"bond": "C-H", "radicals_formed": "[CH2]Sc1ccc2ccc(C=C)nc2c1 + [H]", "bond_dissociation_enthalpy_kj_per_mol": 395.6}
{"bond": "C-H", "radicals_formed": "C=Cc1ccc2ccc(SC)[c]c2n1 + [H]", "bond_dissociation_enthalpy_kj_per_mol": 479.0}

COCOC(=O)NCC(=O)OC:

{"bond": "C-O", "radicals_formed": "[CH3] + COC(=O)CNC(=O)OC[O]", "bond_dissociation_enthalpy_kj_per_mol": 341.8}
{"bond": "C-O", "radicals_formed": "C[O] + [CH2]OC(=O)NCC(=O)OC", "bond_dissociation_enthalpy_kj_per_mol": 369.6}
{"bond": "C-O", "radicals_formed": "[CH2]OC + COC(=O)CNC([O])=O", "bond_dissociation_enthalpy_kj_per_mol": 375.2}
{"bond": "C-O", "radicals_formed": "COC[O] + COC(=O)CN[C]=O", "bond_dissociation_enthalpy_kj_per_mol": 401.1}
{"bond": "C-N", "radicals_formed": "COCO[C]=O + COC(=O)C[NH]", "bond_dissociation_enthalpy_kj_per_mol": 418.8}
{"bond": "C-N", "radicals_formed": "COCOC([NH])=O + [CH2]C(=O)OC", "bond_dissociation_enthalpy_kj_per_mol": 384.9}
{"bond": "C-C", "radicals_formed": "[CH2]NC(=O)OCOC + CO[C]=O", "bond_dissociation_enthalpy_kj_per_mol": 360.6}
{"bond": "C-O", "radicals_formed": "COCOC(=O)NC[C]=O + C[O]", "bond_dissociation_enthalpy_kj_per_mol": 423.7}
{"bond": "C-O", "radicals_formed": "COCOC(=O)NCC([O])=O + [CH3]", "bond_dissociation_enthalpy_kj_per_mol": 374.3}
{"bond": "C-H", "radicals_formed": "[CH2]OCOC(=O)NCC(=O)OC + [H]", "bond_dissociation_enthalpy_kj_per_mol": 406.9}
{"bond": "C-H", "radicals_formed": "CO[CH]OC(=O)NCC(=O)OC + [H]", "bond_dissociation_enthalpy_kj_per_mol": 410.4}
{"bond": "N-H", "radicals_formed": "COCOC(=O)[N]CC(=O)OC + [H]", "bond_dissociation_enthalpy_kj_per_mol": 459.0}
{"bond": "C-H", "radicals_formed": "COCOC(=O)N[CH]C(=O)OC + [H]", "bond_dissociation_enthalpy_kj_per_mol": 348.1}
{"bond": "C-H", "radicals_formed": "[CH2]OC(=O)CNC(=O)OCOC + [H]", "bond_dissociation_enthalpy_kj_per_mol": 418.4}